Calculated interaction energies (gas phase, molecules kept rigid in the shapes that they have in contact, zero with the same shapes far apart, ±0.004 eV)

C=C[C@@H](O)CF and acetylene, C#C, H···C

| distance (Å) | interaction energy (eV) |
| --- | --- |
| 2.00 | -0.075 |
| 2.20 | -0.150 |
| 2.40 | -0.167 |
| 2.60 | -0.157 |
| 2.80 | -0.136 |
| 3.10 | -0.103 |
| 3.40 | -0.074 |
| 3.90 | -0.042 |
| 4.40 | -0.023 |
| 5.40 | -0.008 |
| 6.40 | -0.003 |
| 8.40 | 0.000 |

CC(=O)/N=C/N and ammonia, N, H···N

| distance (Å) | interaction energy (eV) |
| --- | --- |
| 1.60 | -0.184 |
| 1.80 | -0.377 |
| 2.00 | -0.420 |
| 2.20 | -0.396 |
| 2.40 | -0.345 |
| 2.70 | -0.262 |
| 3.00 | -0.190 |
| 3.50 | -0.108 |
| 4.00 | -0.061 |
| 5.00 | -0.022 |
| 6.00 | -0.010 |
| 8.00 | -0.003 |